Vibrations, calculated (gas phase, harmonic)

**Cl[C@H]1C[C@H]1C1CC1, C6H9Cl**

Harmonic vibrations (cm^-1): 56, 137, 205, 292, 326, 421, 543, 672, 742, 801, 828, 831, 911, 931, 978, 998, 1026, 1052, 1065, 1074, 1112, 1125, 1138, 1202, 1209, 1227, 1254, 1314, 1331, 1459, 1474, 1493, 1525, 3143, 3144, 3146, 3150, 3180, 3204, 3231, 3240, 3244
Zero-point energy: 355 kJ/mol
Entropy at 298.15 K (vibrations below 60 cm^-1 counted as 60): 353.3 J/(mol K)
Rotational constants (GHz): 3.993, 1.395, 1.149

**Cl[C@H]1C[C@H]1[C@H]1CO1, C5H7ClO**

Harmonic vibrations (cm^-1): 58, 141, 205, 318, 336, 434, 550, 670, 785, 832, 858, 906, 954, 980, 1024, 1067, 1100, 1108, 1128, 1158, 1174, 1203, 1238, 1290, 1321, 1341, 1472, 1499, 1540, 3112, 3148, 3153, 3170, 3207, 3208, 3244
Zero-point energy: 293 kJ/mol
Entropy at 298.15 K (vibrations below 60 cm^-1 counted as 60): 350.1 J/(mol K)
Rotational constants (GHz): 4.219, 1.362, 1.140